Bond lengths and angles, calculated (isolated molecules, atoms numbered as in the SMILES, hydrogens last)

C=C[C@H]1[C@@H](C(=O)N[C@@H]2C[C@H]3CCNC[C@H]32)NC[C@]2(OC)SCC[C@@H]12

| bond | length (Å) |
| --- | --- |
| C1=C2 | 1.333 |
| C2-C3 | 1.502 |
| C3-C4 | 1.550 |
| C4-C5 | 1.520 |
| C5=O6 | 1.220 |
| C5-N7 | 1.355 |
| N7-C8 | 1.438 |
| C8-C9 | 1.539 |
| C9-C10 | 1.546 |
| C10-C11 | 1.518 |
| C11-C12 | 1.539 |
| C12-N13 | 1.470 |
| N13-C14 | 1.463 |
| C14-C15 | 1.525 |
| C4-N16 | 1.464 |
| N16-C17 | 1.463 |
| C17-C18 | 1.521 |
| C18-O19 | 1.410 |
| O19-C20 | 1.412 |
| C18-S21 | 1.827 |
| S21-C22 | 1.839 |
| C22-C23 | 1.533 |
| C23-C24 | 1.518 |
| C24-C3 | 1.533 |
| C15-C8 | 1.549 |
| C24-C18 | 1.527 |
| C15-C10 | 1.554 |
| C1-H25 | 1.083 |
| C1-H26 | 1.081 |
| C2-H27 | 1.081 |
| C3-H28 | 1.093 |
| C4-H29 | 1.099 |
| N7-H30 | 1.009 |
| C8-H31 | 1.088 |
| C9-H32 | 1.089 |
| C9-H33 | 1.091 |
| C10-H34 | 1.090 |
| C11-H35 | 1.093 |
| C11-H36 | 1.091 |
| C12-H37 | 1.090 |
| C12-H38 | 1.092 |
| N13-H39 | 1.011 |
| C14-H40 | 1.089 |
| C14-H41 | 1.092 |
| C15-H42 | 1.093 |
| N16-H43 | 1.013 |
| C17-H44 | 1.097 |
| C17-H45 | 1.089 |
| C20-H46 | 1.086 |
| C20-H47 | 1.093 |
| C20-H48 | 1.092 |
| C22-H49 | 1.086 |
| C22-H50 | 1.088 |
| C23-H51 | 1.088 |
| C23-H52 | 1.090 |
| C24-H53 | 1.096 |

| angle | value (degrees) |
| --- | --- |
| C1-C2-C3 | 122.5 |
| C2-C3-C4 | 113.2 |
| C2-C3-C24 | 115.4 |
| C4-C3-C24 | 107.0 |
| C3-C4-C5 | 108.3 |
| C3-C4-N16 | 111.4 |
| C5-C4-N16 | 112.3 |
| C4-C5-O6 | 120.6 |
| C4-C5-N7 | 115.4 |
| O6-C5-N7 | 124.0 |
| C5-N7-C8 | 121.0 |
| N7-C8-C9 | 117.5 |
| N7-C8-C15 | 119.4 |
| C9-C8-C15 | 89.1 |

C=C[C@@H]1[C@@H](C(=O)O)[C@]1(CC(=O)c1ccccc1)Sc1cnno1

| bond | length (Å) |
| --- | --- |
| C1=C2 | 1.333 |
| C2-C3 | 1.474 |
| C3-C4 | 1.513 |
| C4-C5 | 1.480 |
| C5=O6 | 1.207 |
| C5-O7 | 1.343 |
| C4-C8 | 1.517 |
| C8-C9 | 1.507 |
| C9-C10 | 1.518 |
| C10=O11 | 1.216 |
| C10-C12 | 1.490 |
| C12:C13 | 1.395 |
| C13:C14 | 1.390 |
| C14:C15 | 1.390 |
| C15:C16 | 1.393 |
| C16:C17 | 1.386 |
| C8-S18 | 1.793 |
| S18-C19 | 1.738 |
| C19:C20 | 1.361 |
| C20:N21 | 1.372 |
| N21:N22 | 1.248 |
| N22:O23 | 1.460 |
| C8-C3 | 1.508 |
| C17:C12 | 1.397 |
| O23:C19 | 1.330 |
| C1-H24 | 1.082 |
| C1-H25 | 1.080 |
| C2-H26 | 1.083 |
| C3-H27 | 1.084 |
| C4-H28 | 1.079 |
| O7-H29 | 0.966 |
| C9-H30 | 1.091 |
| C9-H31 | 1.091 |
| C13-H32 | 1.080 |
| C14-H33 | 1.080 |
| C15-H34 | 1.081 |
| C16-H35 | 1.081 |
| C17-H36 | 1.080 |
| C20-H37 | 1.073 |

| angle | value (degrees) |
| --- | --- |
| C1-C2-C3 | 122.9 |
| C2-C3-C4 | 119.8 |
| C2-C3-C8 | 123.2 |
| C4-C3-C8 | 60.3 |
| C3-C4-C5 | 119.1 |
| C3-C4-C8 | 59.7 |
| C5-C4-C8 | 119.3 |
| C4-C5-O6 | 125.7 |
| C4-C5-O7 | 111.4 |
| O6-C5-O7 | 122.9 |
| C4-C8-C9 | 120.5 |
| C4-C8-S18 | 113.1 |
| C4-C8-C3 | 60.0 |
| C9-C8-S18 | 114.3 |

C=C[C@@H]1[C@H](C(=O)O)[C@@]1(CC(=O)c1ccccc1)Sc1cnno1

| bond | length (Å) |
| --- | --- |
| C1=C2 | 1.334 |
| C2-C3 | 1.476 |
| C3-C4 | 1.520 |
| C4-C5 | 1.481 |
| C5=O6 | 1.207 |
| C5-O7 | 1.342 |
| C4-C8 | 1.513 |
| C8-C9 | 1.507 |
| C9-C10 | 1.520 |
| C10=O11 | 1.214 |
| C10-C12 | 1.489 |
| C12:C13 | 1.397 |
| C13:C14 | 1.386 |
| C14:C15 | 1.393 |
| C15:C16 | 1.390 |
| C16:C17 | 1.390 |
| C8-S18 | 1.789 |
| S18-C19 | 1.734 |
| C19:C20 | 1.365 |
| C20:N21 | 1.374 |
| N21:N22 | 1.247 |
| N22:O23 | 1.462 |
| C8-C3 | 1.514 |
| C17:C12 | 1.395 |
| O23:C19 | 1.329 |
| C1-H24 | 1.080 |
| C1-H25 | 1.082 |
| C2-H26 | 1.081 |
| C3-H27 | 1.082 |
| C4-H28 | 1.079 |
| O7-H29 | 0.966 |
| C9-H30 | 1.089 |
| C9-H31 | 1.092 |
| C13-H32 | 1.080 |
| C14-H33 | 1.081 |
| C15-H34 | 1.081 |
| C16-H35 | 1.081 |
| C17-H36 | 1.080 |
| C20-H37 | 1.073 |

| angle | value (degrees) |
| --- | --- |
| C1-C2-C3 | 121.8 |
| C2-C3-C4 | 123.1 |
| C2-C3-C8 | 121.7 |
| C4-C3-C8 | 59.8 |
| C3-C4-C5 | 121.3 |
| C3-C4-C8 | 59.9 |
| C5-C4-C8 | 119.5 |
| C4-C5-O6 | 126.5 |
| C4-C5-O7 | 110.8 |
| O6-C5-O7 | 122.7 |
| C4-C8-C9 | 121.1 |
| C4-C8-S18 | 112.4 |
| C4-C8-C3 | 60.3 |
| C9-C8-S18 | 114.1 |

C=C[C@@H]1[C@@H](C(C)(C)C)[C@@H](O)[C@@H](N)O[C@]1(NN)B(O)O

| bond | length (Å) |
| --- | --- |
| C1=C2 | 1.332 |
| C2-C3 | 1.502 |
| C3-C4 | 1.545 |
| C4-C5 | 1.564 |
| C5-C6 | 1.532 |
| C5-C7 | 1.533 |
| C5-C8 | 1.530 |
| C4-C9 | 1.528 |
| C9-O10 | 1.412 |
| C9-C11 | 1.520 |
| C11-N12 | 1.456 |
| C11-O13 | 1.407 |
| O13-C14 | 1.444 |
| C14-N15 | 1.453 |
| N15-N16 | 1.430 |
| C14-B17 | 1.611 |
| B17-O18 | 1.357 |
| B17-O19 | 1.361 |
| C14-C3 | 1.553 |
| C1-H20 | 1.081 |
| C1-H21 | 1.082 |
| C2-H22 | 1.087 |
| C3-H23 | 1.088 |
| C4-H24 | 1.098 |
| C6-H25 | 1.089 |
| C6-H26 | 1.091 |
| C6-H27 | 1.092 |
| C7-H28 | 1.087 |
| C7-H29 | 1.091 |
| C7-H30 | 1.092 |
| C8-H31 | 1.089 |
| C8-H32 | 1.092 |
| C8-H33 | 1.087 |
| C9-H34 | 1.097 |
| O10-H35 | 0.967 |
| C11-H36 | 1.095 |
| N12-H37 | 1.012 |
| N12-H38 | 1.012 |
| N15-H39 | 1.017 |
| N16-H40 | 1.009 |
| N16-H41 | 1.014 |
| O18-H42 | 0.965 |
| O19-H43 | 0.961 |

| angle | value (degrees) |
| --- | --- |
| C1-C2-C3 | 124.1 |
| C2-C3-C4 | 114.0 |
| C2-C3-C14 | 107.8 |
| C4-C3-C14 | 111.3 |
| C3-C4-C5 | 115.0 |
| C3-C4-C9 | 108.5 |
| C5-C4-C9 | 112.8 |
| C4-C5-C6 | 110.0 |
| C4-C5-C7 | 110.4 |
| C4-C5-C8 | 112.7 |
| C6-C5-C7 | 106.6 |
| C6-C5-C8 | 108.1 |
| C7-C5-C8 | 108.8 |
| C4-C9-O10 | 110.6 |

C=C[C@@H]1[C@@H](C(C)(C)C)[C@@H](O)[C@H](N)O[C@@]1(NN)B(O)O

| bond | length (Å) |
| --- | --- |
| C1=C2 | 1.331 |
| C2-C3 | 1.503 |
| C3-C4 | 1.549 |
| C4-C5 | 1.565 |
| C5-C6 | 1.531 |
| C5-C7 | 1.533 |
| C5-C8 | 1.533 |
| C4-C9 | 1.534 |
| C9-O10 | 1.425 |
| C9-C11 | 1.517 |
| C11-N12 | 1.433 |
| C11-O13 | 1.441 |
| O13-C14 | 1.429 |
| C14-N15 | 1.471 |
| N15-N16 | 1.435 |
| C14-B17 | 1.606 |
| B17-O18 | 1.355 |
| B17-O19 | 1.362 |
| C14-C3 | 1.560 |
| C1-H20 | 1.083 |
| C1-H21 | 1.080 |
| C2-H22 | 1.085 |
| C3-H23 | 1.095 |
| C4-H24 | 1.096 |
| C6-H25 | 1.088 |
| C6-H26 | 1.089 |
| C6-H27 | 1.092 |
| C7-H28 | 1.091 |
| C7-H29 | 1.092 |
| C7-H30 | 1.089 |
| C8-H31 | 1.087 |
| C8-H32 | 1.091 |
| C8-H33 | 1.092 |
| C9-H34 | 1.085 |
| O10-H35 | 0.961 |
| C11-H36 | 1.089 |
| N12-H37 | 1.011 |
| N12-H38 | 1.012 |
| N15-H39 | 1.013 |
| N16-H40 | 1.010 |
| N16-H41 | 1.014 |
| O18-H42 | 0.963 |
| O19-H43 | 0.960 |

| angle | value (degrees) |
| --- | --- |
| C1-C2-C3 | 124.2 |
| C2-C3-C4 | 114.3 |
| C2-C3-C14 | 110.1 |
| C4-C3-C14 | 111.2 |
| C3-C4-C5 | 115.4 |
| C3-C4-C9 | 108.3 |
| C5-C4-C9 | 112.7 |
| C4-C5-C6 | 113.1 |
| C4-C5-C7 | 110.0 |
| C4-C5-C8 | 110.3 |
| C6-C5-C7 | 107.9 |
| C6-C5-C8 | 108.7 |
| C7-C5-C8 | 106.5 |
| C4-C9-O10 | 112.3 |